**Computed conformers of CN(C)[C@H]1CC[C@@H]1F (gas phase, atoms numbered as in the SMILES, hydrogens last, from a machine-learned potential, ±0.1 kcal/mol)**

| conformer | shape | energy above the lowest (kcal/mol) |
| --- | --- | --- |
| 1 | C1-N2-C4-C5 66° | 0.00 |
| 2 | C1-N2-C4-C5 -60° | 2.15 |